## Calculated reaction thermochemistry (isolated molecules, 298.15 K, machine-learned potential, ±3 kJ/mol)

| reaction | type | heat of reaction (kJ/mol) | Gibbs energy of reaction (kJ/mol) |
| --- | --- | --- | --- |
| Fc1cscc1-c1ccccc1 + nitric acid (O[N+](=O)[O-]) → O=[N+]([O-])c1cccc(-c2cscc2F)c1 + water (O) | nitration of the aromatic ring with nitric acid | -127 | -121 |
| Fc1cscc1-c1ccccc1 + chlorine (ClCl) → Fc1c(-c2ccccc2)csc1Cl + hydrogen chloride (Cl) | chlorination of the aromatic ring | -99 | -98 |
| Fc1cscc1-c1ccccc1 + nitric acid (O[N+](=O)[O-]) → O=[N+]([O-])c1ccccc1-c1cscc1F + water (O) | nitration of the aromatic ring with nitric acid | -111 | -103 |
| Fc1cscc1-c1ccccc1 + chlorine (ClCl) → Fc1cscc1-c1ccccc1Cl + hydrogen chloride (Cl) | chlorination of the aromatic ring | -116 | -113 |
| Fc1cscc1Br + nitric acid (O[N+](=O)[O-]) → O=[N+]([O-])c1scc(F)c1Br + water (O) | nitration of the aromatic ring with nitric acid | -91 | -85 |
| Fc1cscc1Br + chlorine (ClCl) → Fc1c(Br)csc1Cl + hydrogen chloride (Cl) | chlorination of the aromatic ring | -97 | -96 |
| Fc1cscc1Br + hydrogen chloride (Cl) → Fc1cscc1Cl + hydrogen bromide (Br) | exchange of bromine for chlorine | 7 | 7 |
| Fc1cscc1Br + nitric acid (O[N+](=O)[O-]) → O=[N+]([O-])c1scc(Br)c1F + water (O) | nitration of the aromatic ring with nitric acid | -89 | -84 |
| Fc1cscc1C(F)(F)F + nitric acid (O[N+](=O)[O-]) → O=[N+]([O-])c1scc(F)c1C(F)(F)F + water (O) | nitration of the aromatic ring with nitric acid | -73 | -65 |
| Fc1cscc1C(F)(F)F + nitric acid (O[N+](=O)[O-]) → O=[N+]([O-])c1scc(C(F)(F)F)c1F + water (O) | nitration of the aromatic ring with nitric acid | -85 | -80 |
| Fc1cscc1C(F)(F)F + chlorine (ClCl) → Fc1c(C(F)(F)F)csc1Cl + hydrogen chloride (Cl) | chlorination of the aromatic ring | -96 | -95 |
| Fc1cscc1C(F)(F)F + chlorine (ClCl) → Fc1csc(Cl)c1C(F)(F)F + hydrogen chloride (Cl) | chlorination of the aromatic ring | -90 | -87 |
| Fc1cscc1C1CC1 + hydrogen ([H][H]) → CCCc1cscc1F | opening of the three-membered ring with hydrogen | -153 | -120 |
| Fc1cscc1C1CC1 + hydrogen ([H][H]) → CC(C)c1cscc1F | opening of the three-membered ring with hydrogen | -156 | -122 |
| Fc1cscc1C1CC1 + nitric acid (O[N+](=O)[O-]) → O=[N+]([O-])c1scc(C2CC2)c1F + water (O) | nitration of the aromatic ring with nitric acid | -95 | -90 |
| Fc1cscc1C1CC1 + chlorine (ClCl) → Fc1cscc1C1(Cl)CC1 + hydrogen chloride (Cl) | chlorination of a saturated carbon | -118 | -113 |
| Fc1cscc1Cc1ccccc1 + methane (C) → toluene (Cc1ccccc1) + Cc1cscc1F | exchange of groups with methane | 11 | -2 |
| Fc1cscc1Cc1ccccc1 + nitric acid (O[N+](=O)[O-]) → O=[N+]([O-])c1scc(F)c1Cc1ccccc1 + water (O) | nitration of the aromatic ring with nitric acid | -107 | -98 |
| Fc1cscc1Cc1ccccc1 + chlorine (ClCl) → Fc1cscc1C(Cl)c1ccccc1 + hydrogen chloride (Cl) | chlorination of a saturated carbon | -114 | -111 |
| Fc1cscc1Cc1ccccc1 + nitric acid (O[N+](=O)[O-]) → O=[N+]([O-])c1ccccc1Cc1cscc1F + water (O) | nitration of the aromatic ring with nitric acid | -119 | -110 |
| Fc1cscc1Cl + chlorine (ClCl) → Fc1csc(Cl)c1Cl + hydrogen chloride (Cl) | chlorination of the aromatic ring | -101 | -100 |
| Fc1cscc1Cl + chlorine (ClCl) → Fc1c(Cl)csc1Cl + hydrogen chloride (Cl) | chlorination of the aromatic ring | -97 | -96 |
| Fc1cscc1Cl + nitric acid (O[N+](=O)[O-]) → O=[N+]([O-])c1scc(F)c1Cl + water (O) | nitration of the aromatic ring with nitric acid | -90 | -84 |
| Fc1cscc1Cl + nitric acid (O[N+](=O)[O-]) → O=[N+]([O-])c1scc(Cl)c1F + water (O) | nitration of the aromatic ring with nitric acid | -89 | -83 |
| N#Cc1ccsc1 + nitric acid (O[N+](=O)[O-]) → N#Cc1csc([N+](=O)[O-])c1 + water (O) | nitration of the aromatic ring with nitric acid | -98 | -93 |
| N#Cc1ccsc1 + chlorine (ClCl) → N#Cc1cscc1Cl + hydrogen chloride (Cl) | chlorination of the aromatic ring | -108 | -106 |
| N#Cc1ccsc1 + water (O) → NC(=O)c1ccsc1 | addition of water to the C≡N bond | -75 | -28 |
| N#Cc1ccsc1 + nitric acid (O[N+](=O)[O-]) → N#Cc1cscc1[N+](=O)[O-] + water (O) | nitration of the aromatic ring with nitric acid | -97 | -91 |
| N#Cc1cscc1C#N + chlorine (ClCl) → N#Cc1csc(Cl)c1C#N + hydrogen chloride (Cl) | chlorination of the aromatic ring | -98 | -98 |
| N#Cc1cscc1C#N + water (O) → N#Cc1cscc1C(N)=O | addition of water to the C≡N bond | -92 | -45 |
| N#Cc1cscc1C#N + nitric acid (O[N+](=O)[O-]) → N#Cc1csc([N+](=O)[O-])c1C#N + water (O) | nitration of the aromatic ring with nitric acid | -78 | -74 |
| N#Cc1cscc1C#N + methane (C) → hydrogen cyanide (C#N) + Cc1cscc1C#N | exchange of groups with methane | 15 | 10 |
| N#Cc1cscc1C(F)(F)F + nitric acid (O[N+](=O)[O-]) → N#Cc1c(C(F)(F)F)csc1[N+](=O)[O-] + water (O) | nitration of the aromatic ring with nitric acid | -80 | -75 |
| N#Cc1cscc1C(F)(F)F + chlorine (ClCl) → N#Cc1c(C(F)(F)F)csc1Cl + hydrogen chloride (Cl) | chlorination of the aromatic ring | -99 | -97 |
| N#Cc1cscc1C(F)(F)F + water (O) → NC(=O)c1cscc1C(F)(F)F | addition of water to the C≡N bond | -79 | -30 |
| N#Cc1cscc1C(F)(F)F + nitric acid (O[N+](=O)[O-]) → N#Cc1csc([N+](=O)[O-])c1C(F)(F)F + water (O) | nitration of the aromatic ring with nitric acid | -67 | -59 |
| N#Cc1cscc1CN + nitric acid (O[N+](=O)[O-]) → N#Cc1csc([N+](=O)[O-])c1CN + water (O) | nitration of the aromatic ring with nitric acid | -98 | -91 |
| N#Cc1cscc1CN + chlorine (ClCl) → N#Cc1csc(Cl)c1CN + hydrogen chloride (Cl) | chlorination of the aromatic ring | -104 | -103 |
| N#Cc1cscc1CN + methane (C) → hydrogen cyanide (C#N) + Cc1cscc1CN | exchange of groups with methane | 39 | 37 |
| N#Cc1cscc1CN + water (O) → NCc1cscc1C(N)=O | addition of water to the C≡N bond | -85 | -33 |
| N#Cc1cscc1Cc1ccccc1 + nitric acid (O[N+](=O)[O-]) → N#Cc1cscc1Cc1ccccc1[N+](=O)[O-] + water (O) | nitration of the aromatic ring with nitric acid | -124 | -114 |
| N#Cc1cscc1Cc1ccccc1 + chlorine (ClCl) → N#Cc1cscc1Cc1ccc(Cl)cc1 + hydrogen chloride (Cl) | chlorination of the aromatic ring | -123 | -120 |
| N#Cc1cscc1Cc1ccccc1 + nitric acid (O[N+](=O)[O-]) → N#Cc1csc([N+](=O)[O-])c1Cc1ccccc1 + water (O) | nitration of the aromatic ring with nitric acid | -102 | -94 |
| N#Cc1cscc1Cc1ccccc1 + chlorine (ClCl) → N#Cc1cscc1C(Cl)c1ccccc1 + hydrogen chloride (Cl) | chlorination of a saturated carbon | -116 | -113 |
| N#Cc1cscc1F + nitric acid (O[N+](=O)[O-]) → N#Cc1c(F)csc1[N+](=O)[O-] + water (O) | nitration of the aromatic ring with nitric acid | -84 | -78 |
| N#Cc1cscc1F + water (O) → NC(=O)c1cscc1F | addition of water to the C≡N bond | -88 | -41 |
| N#Cc1cscc1F + methane (C) → hydrogen cyanide (C#N) + Cc1cscc1F | exchange of groups with methane | 23 | 20 |
| N#Cc1cscc1F + chlorine (ClCl) → N#Cc1csc(Cl)c1F + hydrogen chloride (Cl) | chlorination of the aromatic ring | -95 | -93 |